**Calculated bond strengths (isolated molecules, 298.15 K, some bonds left out, ±0.5 kcal/mol)**

CN(C)N1CCOCC1:

bond: radicals formed | bond dissociation enthalpy (kcal/mol)
C-H: CN(C)N1C[CH]OCC1 + hydrogen atom ([H]) | 97.4
C-H: CN(C)N1[CH]COCC1 + hydrogen atom ([H]) | 93.1
C-H: [CH2]N(C)N1CCOCC1 + hydrogen atom ([H]) | 92.7
C-N: methyl radical ([CH3]) + C[N]N1CCOCC1 | 64.0
N-N: C[N]C + C1COCC[N]1 | 57.3

CN1CCOC(CO)C1:

O-H: CN1CCOC(C[O])C1 + hydrogen atom ([H]) | 106.4
C-H: CN1C[CH]OC(CO)C1 + hydrogen atom ([H]) | 97.6
C-H: CN1CCO[C](CO)C1 + hydrogen atom ([H]) | 96.8
C-O: [CH2]C1CN(C)CCO1 + hydroxyl radical ([OH]) | 96.2
C-H: CN1CCOC([CH]O)C1 + hydrogen atom ([H]) | 95.2
C-H: [CH2]N1CCOC(CO)C1 + hydrogen atom ([H]) | 93.3
C-H: CN1[CH]COC(CO)C1 + hydrogen atom ([H]) | 93.1
C-H: CN1[CH]C(CO)OCC1 + hydrogen atom ([H]) | 92.8
C-C: CN1C[CH]OCC1 + [CH2]O | 87.3
C-N: methyl radical ([CH3]) + OCC1C[N]CCO1 | 80.4

CN1CCOC(Cl)C1:

C-H: CN1C[CH]OC(Cl)C1 + hydrogen atom ([H]) | 99.3
C-H: CN1CCO[C](Cl)C1 + hydrogen atom ([H]) | 96.6
C-H: [CH2]N1CCOC(Cl)C1 + hydrogen atom ([H]) | 93.2
C-H: CN1[CH]COC(Cl)C1 + hydrogen atom ([H]) | 92.9
C-H: CN1[CH]C(Cl)OCC1 + hydrogen atom ([H]) | 89.0
C-Cl: CN1C[CH]OCC1 + chlorine atom ([Cl]) | 84.4
C-N: methyl radical ([CH3]) + ClC1C[N]CCO1 | 81.0

CN1CCOC(N)C1:

N-H: CN1CCOC([NH])C1 + hydrogen atom ([H]) | 102.8
C-H: CN1C[CH]OC(N)C1 + hydrogen atom ([H]) | 97.0
C-H: CN1CCO[C](N)C1 + hydrogen atom ([H]) | 95.6
C-H: [CH2]N1CCOC(N)C1 + hydrogen atom ([H]) | 93.1
C-H: CN1[CH]COC(N)C1 + hydrogen atom ([H]) | 93.0
C-H: CN1[CH]C(N)OCC1 + hydrogen atom ([H]) | 92.7
C-N: CN1C[CH]OCC1 + amino radical ([NH2]) | 91.1
C-N: methyl radical ([CH3]) + NC1C[N]CCO1 | 80.5

CN1CCOC(O)C1:

O-H: CN1CCOC([O])C1 + hydrogen atom ([H]) | 104.9
C-O: CN1C[CH]OCC1 + hydroxyl radical ([OH]) | 100.5
C-H: CN1C[CH]OC(O)C1 + hydrogen atom ([H]) | 96.6
C-H: CN1CCO[C](O)C1 + hydrogen atom ([H]) | 95.8
C-H: [CH2]N1CCOC(O)C1 + hydrogen atom ([H]) | 94.3
C-H: CN1[CH]COC(O)C1 + hydrogen atom ([H]) | 94.3
C-H: CN1[CH]C(O)OCC1 + hydrogen atom ([H]) | 93.7
C-N: methyl radical ([CH3]) + OC1C[N]CCO1 | 81.8

CN1CCOCC1:

C-H: CN1C[CH]OCC1 + hydrogen atom ([H]) | 97.1
C-H: [CH2]N1CCOCC1 + hydrogen atom ([H]) | 93.2
C-H: CN1[CH]COCC1 + hydrogen atom ([H]) | 93.1
C-N: methyl radical ([CH3]) + C1COCC[N]1 | 80.3

COC1CN(F)CCO1:

C-H: COC1CN(F)C[CH]O1 + hydrogen atom ([H]) | 97.7
C-H: [CH2]OC1CN(F)CCO1 + hydrogen atom ([H]) | 97.3
C-H: CO[C]1CN(F)CCO1 + hydrogen atom ([H]) | 95.4
C-O: methoxy radical (C[O]) + FN1C[CH]OCC1 | 89.6
C-O: methyl radical ([CH3]) + [O]C1CN(F)CCO1 | 82.3
F-N: COC1C[N]CCO1 + fluorine atom ([F]) | 70.5

COC1CN(N)CCO1:

C-H: [CH2]OC1CN(N)CCO1 + hydrogen atom ([H]) | 97.2
C-H: COC1CN(N)C[CH]O1 + hydrogen atom ([H]) | 97.1
C-H: CO[C]1CN(N)CCO1 + hydrogen atom ([H]) | 95.3
C-H: COC1CN(N)[CH]CO1 + hydrogen atom ([H]) | 93.9
C-H: COC1[CH]N(N)CCO1 + hydrogen atom ([H]) | 93.0
C-O: methoxy radical (C[O]) + NN1C[CH]OCC1 | 89.9
C-O: methyl radical ([CH3]) + NN1CCOC([O])C1 | 83.0
N-H: COC1CN([NH])CCO1 + hydrogen atom ([H]) | 81.9
N-N: COC1C[N]CCO1 + amino radical ([NH2]) | 63.7